Reaction enthalpies from bond strengths (computed, gas phase, 298.15 K, bond dissociation enthalpies in kcal/mol, ±0.5 kcal/mol)

NCc1nc(F)c[nH]1 + C → CN + Cc1nc(F)c[nH]1
Broken: N-C in NCc1nc(F)c[nH]1 74.4, C-H in C 104.7
Formed: N-C in CN 84.2, C-H in Cc1nc(F)c[nH]1 88.9
ΔH = 179.1 - 173.1 = 6.0 kcal/mol